Conformers (computed, gas phase, atoms numbered as in the SMILES, hydrogens last, machine-learned potential, ±0.1 kcal/mol)

C=C[C@H](C=O)OC/C=C/S:

conformer: shape, energy above the lowest (kcal/mol)
1: C1-C2-C3-C4 109°; C2-C3-C4-O5 78°; C2-C3-O6-C7 -82°; C3-O6-C7-C8 171°; O6-C7-C8-C9 -2°, 0.00
2: C1-C2-C3-C4 118°; C2-C3-C4-O5 85°; C2-C3-O6-C7 -159°; C3-O6-C7-C8 80°; O6-C7-C8-C9 9°, 0.04
3: C1-C2-C3-C4 -99°; C2-C3-C4-O5 -117°; C2-C3-O6-C7 -169°; C3-O6-C7-C8 67°; O6-C7-C8-C9 -121°, 0.19
4: C1-C2-C3-C4 -100°; C2-C3-C4-O5 -115°; C2-C3-O6-C7 -172°; C3-O6-C7-C8 64°; O6-C7-C8-C9 -122°, 0.50
5: C1-C2-C3-C4 -122°; C2-C3-C4-O5 33°; C2-C3-O6-C7 -72°; C3-O6-C7-C8 176°; O6-C7-C8-C9 118°, 0.76

C=C[C@H](C=O)OC/C=C\S:

1: C1-C2-C3-C4 -96°; C2-C3-C4-O5 -115°; C2-C3-O6-C7 -165°; C3-O6-C7-C8 -179°; O6-C7-C8-C9 77°, 0.00
2: C1-C2-C3-C4 -122°; C2-C3-C4-O5 27°; C2-C3-O6-C7 -66°; C3-O6-C7-C8 -58°; O6-C7-C8-C9 -54°, 0.03
3: C1-C2-C3-C4 107°; C2-C3-C4-O5 80°; C2-C3-O6-C7 -80°; C3-O6-C7-C8 178°; O6-C7-C8-C9 -137°, 0.37
4: C1-C2-C3-C4 -109°; C2-C3-C4-O5 -114°; C2-C3-O6-C7 -174°; C3-O6-C7-C8 56°; O6-C7-C8-C9 48°, 0.50
5: C1-C2-C3-C4 -98°; C2-C3-C4-O5 -114°; C2-C3-O6-C7 -169°; C3-O6-C7-C8 70°; O6-C7-C8-C9 -110°, 0.54

C=C[C@H](C=O)OC/C=C\c1ccc(C)cc1:

1: C1-C2-C3-C4 121°; C2-C3-C4-O5 82°; C2-C3-O6-C7 -156°; C3-O6-C7-C8 -69°; O6-C7-C8-C9 108°, 0.00
2: C1-C2-C3-C4 113°; C2-C3-C4-O5 91°; C2-C3-O6-C7 -172°; C3-O6-C7-C8 179°; O6-C7-C8-C9 143°, 0.59
3: C1-C2-C3-C4 113°; C2-C3-C4-O5 91°; C2-C3-O6-C7 -172°; C3-O6-C7-C8 179°; O6-C7-C8-C9 144°, 0.59
4: C1-C2-C3-C4 -120°; C2-C3-C4-O5 34°; C2-C3-O6-C7 -71°; C3-O6-C7-C8 -180°; O6-C7-C8-C9 147°, 1.35
5: C1-C2-C3-C4 126°; C2-C3-C4-O5 -123°; C2-C3-O6-C7 -165°; C3-O6-C7-C8 73°; O6-C7-C8-C9 -110°, 1.48

C=C[C@H](CC#N)OC/C=C\B(O)O:

1: C1-C2-C3-C4 -118°; C2-C3-C4-C5 174°; C2-C3-O7-C8 -71°; C3-O7-C8-C9 -68°; O7-C8-C9-C10 -67°; hydrogen bond O12-H···O7 1.90 Å, 0.00
2: C1-C2-C3-C4 -117°; C2-C3-C4-C5 172°; C2-C3-O7-C8 -65°; C3-O7-C8-C9 -170°; O7-C8-C9-C10 23°; hydrogen bond O12-H···N6 2.25 Å, 1.39
3: C1-C2-C3-C4 -115°; C2-C3-C4-C5 65°; C2-C3-O7-C8 -69°; C3-O7-C8-C9 -179°; O7-C8-C9-C10 167°, 1.91
4: C1-C2-C3-C4 109°; C2-C3-C4-C5 171°; C2-C3-O7-C8 -84°; C3-O7-C8-C9 177°; O7-C8-C9-C10 -173°, 2.37

C=C[C@H](CC#N)OC/C=C/C#N:

1: C1-C2-C3-C4 -116°; C2-C3-C4-C5 64°; C2-C3-O7-C8 -70°; C3-O7-C8-C9 177°; O7-C8-C9-C10 -1°, 0.00
2: C1-C2-C3-C4 -120°; C2-C3-C4-C5 177°; C2-C3-O7-C8 -71°; C3-O7-C8-C9 -177°; O7-C8-C9-C10 3°, 0.10
3: C1-C2-C3-C4 -119°; C2-C3-C4-C5 -57°; C2-C3-O7-C8 -69°; C3-O7-C8-C9 -84°; O7-C8-C9-C10 -9°, 0.85
4: C1-C2-C3-C4 -118°; C2-C3-C4-C5 64°; C2-C3-O7-C8 -68°; C3-O7-C8-C9 -175°; O7-C8-C9-C10 -128°, 1.23
5: C1-C2-C3-C4 -120°; C2-C3-C4-C5 -57°; C2-C3-O7-C8 -67°; C3-O7-C8-C9 178°; O7-C8-C9-C10 129°, 1.56

C=C[C@H](CC#N)OC/C=C\C#N:

1: C1-C2-C3-C4 -127°; C2-C3-C4-C5 176°; C2-C3-O7-C8 -84°; C3-O7-C8-C9 -79°; O7-C8-C9-C10 116°, 0.00
2: C1-C2-C3-C4 -123°; C2-C3-C4-C5 63°; C2-C3-O7-C8 -73°; C3-O7-C8-C9 -79°; O7-C8-C9-C10 121°, 1.17
3: C1-C2-C3-C4 -122°; C2-C3-C4-C5 -57°; C2-C3-O7-C8 -74°; C3-O7-C8-C9 -82°; O7-C8-C9-C10 117°, 1.24
4: C1-C2-C3-C4 -119°; C2-C3-C4-C5 -57°; C2-C3-O7-C8 -67°; C3-O7-C8-C9 178°; O7-C8-C9-C10 136°, 1.67
5: C1-C2-C3-C4 -120°; C2-C3-C4-C5 -58°; C2-C3-O7-C8 -68°; C3-O7-C8-C9 178°; O7-C8-C9-C10 -142°, 2.14